Geometry of CC(=O)O[C@@H](O)[C@@H](O)CC(C)C, C8H16O4, calculated (gas phase, Å, at the energy minimum)

28
CC(=O)O[C@@H](O)[C@@H](O)CC(C)C C8H16O4
H -0.067 -0.891 0.372
O -0.969 1.637 0.726
H -1.920 2.291 -0.947
H 2.706 -1.705 1.179
C 2.643 1.051 1.315
C -2.278 -0.746 -1.196
H 1.330 -0.444 -0.593
H -2.103 -2.658 -2.120
H 3.250 1.102 2.219
O -1.255 -0.280 -1.912
C 2.035 -1.294 1.937
H 0.683 1.969 -0.342
C -2.883 -1.955 -1.840
O -2.672 -0.264 -0.156
C 1.498 0.062 1.495
C -0.685 1.030 -1.614
H -3.394 -1.647 -2.751
H 0.830 0.442 2.271
H -3.590 -2.416 -1.160
C -0.039 1.159 -0.227
H 0.082 1.092 -2.381
H -1.670 0.969 0.774
O -1.614 2.020 -1.824
C 0.676 -0.105 0.217
H 3.293 0.739 0.495
H 2.288 2.059 1.103
H 1.228 -2.009 2.093
H 2.597 -1.208 2.867

Rotational constants (GHz): 1.402, 0.559, 0.473